Geometry of CC(=O)Nc1cc(C#N)cc(N)n1, C8H8N4O, computed (isolated molecules, Å, at the energy minimum)

Rotational constants (GHz): 1.123, 0.547, 0.369

21
CC(=O)Nc1cc(C#N)cc(N)n1 C8H8N4O
C 1.604 1.734 -1.114
H -1.626 1.223 -0.150
N -0.647 -1.171 0.738
C 0.254 1.982 -0.928
N 3.437 0.203 -0.755
H -1.555 -3.073 2.166
H 3.652 -0.771 -0.634
C -0.299 3.230 -1.380
H -3.171 -2.369 2.402
C -2.386 -2.566 1.679
O -2.787 -0.382 0.799
C -1.986 -1.260 1.041
H 2.247 2.462 -1.585
C 2.099 0.506 -0.658
N -0.731 4.239 -1.747
N 1.329 -0.404 -0.069
H -2.791 -3.219 0.907
H 3.955 0.666 -1.479
H -0.051 -1.947 0.970
C -0.577 1.049 -0.307
C 0.031 -0.133 0.102